Effects of one substituent (calculated, gas phase, 298.15 K, machine-learned potential, ±0.02 eV):

Bond dissociation enthalpy:

| substituent | molecule | product | bond dissociation enthalpy (eV) |
| --- | --- | --- | --- |
| chloro | COCS(=O)(=O)NCCl | COC[S](=O)=O + [NH]CCl | 3.105 |
| mercapto | COCS(=O)(=O)NCS | COC[S](=O)=O + [NH]CS | 3.109 |
| carbamoyl | COCS(=O)(=O)NCC(N)=O | COC[S](=O)=O + [NH]CC(N)=O | 3.140 |
| carboxy | COCS(=O)(=O)NCC(=O)O | COC[S](=O)=O + [NH]CC(=O)O | 3.145 |
| cyano | COCS(=O)(=O)NCC#N | COC[S](=O)=O + N#CC[NH] | 3.150 |
| formyl | COCS(=O)(=O)NCC=O | COC[S](=O)=O + [NH]CC=O | 3.156 |
| methylthio | COCS(=O)(=O)NCSC | COC[S](=O)=O + CSC[NH] | 3.179 |
| methylsulfonyl | COCS(=O)(=O)NCS(C)(=O)=O | COC[S](=O)=O + CS(=O)(=O)C[NH] | 3.181 |
| cyclopropyl | COCS(=O)(=O)NCC1CC1 | COC[S](=O)=O + [NH]CC1CC1 | 3.187 |
| H | CNS(=O)(=O)COC | C[NH] + COC[S](=O)=O | 3.195 |
| methyl | CCNS(=O)(=O)COC | CC[NH] + COC[S](=O)=O | 3.198 |
| isopropyl | COCS(=O)(=O)NCC(C)C | COC[S](=O)=O + CC(C)C[NH] | 3.202 |
| fluoro | COCS(=O)(=O)NCF | COC[S](=O)=O + [NH]CF | 3.209 |
| amino | COCS(=O)(=O)NCN | COC[S](=O)=O + [NH]CN | 3.212 |
| vinyl | C=CCNS(=O)(=O)COC | C=CC[NH] + COC[S](=O)=O | 3.214 |
| hydroxymethyl | COCS(=O)(=O)NCCO | COC[S](=O)=O + [NH]CCO | 3.222 |
| methoxycarbonyl | COCS(=O)(=O)NCC(=O)OC | COC[S](=O)=O + COC(=O)C[NH] | 3.231 |
| benzyl | COCS(=O)(=O)NCCc1ccccc1 | COC[S](=O)=O + [NH]CCc1ccccc1 | 3.248 |
| methoxy | COCNS(=O)(=O)COC | COC[NH] + COC[S](=O)=O | 3.271 |
| acetamido | COCS(=O)(=O)NCNC(C)=O | COC[S](=O)=O + CC(=O)NC[NH] | 3.308 |

Deprotonation enthalpy:

| substituent | molecule | product | deprotonation enthalpy (eV) |
| --- | --- | --- | --- |
| acetamido | CC(=O)NCC(CN)OC(C)=O | [CH2-]C(=O)OC(CN)CNC(C)=O | 15.404 |
| trimethylsilyl | CC(=O)OC(CN)C[Si](C)(C)C | [CH2-]C(=O)OC(CN)C[Si](C)(C)C | 15.811 |
| ethynyl | C#CCC(CN)OC(C)=O | C#CCC(CN)OC([CH2-])=O | 15.822 |
| 4-aminophenyl | CC(=O)OC(CN)Cc1ccc(N)cc1 | [CH2-]C(=O)OC(CN)Cc1ccc(N)cc1 | 15.863 |
| isopropenyl | C=C(C)CC(CN)OC(C)=O | C=C(C)CC(CN)OC([CH2-])=O | 15.890 |
| H | CC(=O)OC(C)CN | [CH2-]C(=O)OC(C)CN | 15.949 |
| aminomethyl | CC(=O)OC(CN)CCN | [CH2-]C(=O)OC(CN)CCN | 16.001 |

Hydrolysis of the C(=O)-N bond with O:

| substituent | molecule | product | reaction enthalpy (eV) |
| --- | --- | --- | --- |
| methoxy | COCN(C=O)Cc1ccco1 | COCNCc1ccco1 + O=CO | 0.338 |
| hydroxy | O=CN(CO)Cc1ccco1 | O=CO + OCNCc1ccco1 | 0.352 |
| mercapto | O=CN(CS)Cc1ccco1 | O=CO + SCNCc1ccco1 | 0.368 |
| H | CN(C=O)Cc1ccco1 | CNCc1ccco1 + O=CO | 0.369 |
| vinyl | C=CCN(C=O)Cc1ccco1 | C=CCNCc1ccco1 + O=CO | 0.381 |
| trimethylsilyl | C[Si](C)(C)CN(C=O)Cc1ccco1 | C[Si](C)(C)CNCc1ccco1 + O=CO | 0.408 |